Conformers, computed (isolated molecules, atoms numbered as in the SMILES, hydrogens last, machine-learned potential, ±0.1 kcal/mol)

NCC(=O)C(=O)CF:

conformer: shape, relative energy (kcal/mol)
- 1: H9-N1-C2-C3 58°; N1-C2-C3-O4 0°; C2-C3-C5-O6 0°; C3-C5-C7-F8 -180°, 0.00
- 2: H9-N1-C2-C3 -159°; N1-C2-C3-O4 13°; C2-C3-C5-O6 -1°; C3-C5-C7-F8 179°, 0.55
- 3: H9-N1-C2-C3 64°; N1-C2-C3-O4 2°; C2-C3-C5-O6 40°; C3-C5-C7-F8 48°, 1.39
- 4: H9-N1-C2-C3 -157°; N1-C2-C3-O4 14°; C2-C3-C5-O6 30°; C3-C5-C7-F8 53°, 2.21

CCSc1ccnc(C(C)C)n1:

- 1: C1-C2-S3-C4 -78°; C2-S3-C4-C5 176°; N7-C8-C9-C10 -123°, 0.00
- 2: C1-C2-S3-C4 -78°; C2-S3-C4-C5 177°; N7-C8-C9-C10 73°, 0.34
- 3: C1-C2-S3-C4 -180°; C2-S3-C4-C5 180°; N7-C8-C9-C10 -119°, 0.84
- 4: C1-C2-S3-C4 -180°; C2-S3-C4-C5 180°; N7-C8-C9-C10 62°, 1.03
- 5: C1-C2-S3-C4 178°; C2-S3-C4-C5 180°; N7-C8-C9-C10 39°, 1.12

C=Cc1cccc(CCBr)c1:

- 1: C1-C2-C3-C4 -174°; C6-C7-C8-C9 -86°; C7-C8-C9-Br10 180°, 0.00
- 2: C1-C2-C3-C4 9°; C6-C7-C8-C9 -88°; C7-C8-C9-Br10 -180°, 0.02
- 3: C1-C2-C3-C4 164°; C6-C7-C8-C9 -81°; C7-C8-C9-Br10 -68°, 0.42
- 4: C1-C2-C3-C4 5°; C6-C7-C8-C9 -77°; C7-C8-C9-Br10 -66°, 0.53

COC(=O)[C@H](CC[C@@H]1CNCOC1)c1cnsn1:

- 1: C1-O2-C3-O4 -1°; O2-C3-C5-C6 -69°; C3-C5-C6-C7 -60°; C5-C6-C7-C8 -179°; C6-C7-C8-C9 -67°; C7 on C8 equatorial, 0.00
- 2: C1-O2-C3-O4 -5°; O2-C3-C5-C6 -58°; C3-C5-C6-C7 -64°; C5-C6-C7-C8 71°; C6-C7-C8-C9 -177°; C7 on C8 equatorial, 0.22
- 3: C1-O2-C3-O4 0°; O2-C3-C5-C6 176°; C3-C5-C6-C7 -72°; C5-C6-C7-C8 172°; C6-C7-C8-C9 -177°; C7 on C8 equatorial, 0.71
- 4: C1-O2-C3-O4 -1°; O2-C3-C5-C6 -65°; C3-C5-C6-C7 172°; C5-C6-C7-C8 -178°; C6-C7-C8-C9 -64°; C7 on C8 equatorial, 0.84
- 5: C1-O2-C3-O4 4°; O2-C3-C5-C6 -176°; C3-C5-C6-C7 -71°; C5-C6-C7-C8 -180°; C6-C7-C8-C9 -68°; C7 on C8 equatorial, 0.94

CC(=O)NC/C=C/c1cccc(N(C)C)c1:

- 1: C1-C2-N4-C5 174°; C2-N4-C5-C6 -86°; N4-C5-C6-C7 -119°; C6-C7-C8-C9 -167°; C11-C12-N13-C14 -165°, 0.00
- 2: C1-C2-N4-C5 -174°; C2-N4-C5-C6 88°; N4-C5-C6-C7 119°; C6-C7-C8-C9 166°; C11-C12-N13-C14 -166°, 0.06
- 3: C1-C2-N4-C5 178°; C2-N4-C5-C6 -121°; N4-C5-C6-C7 -118°; C6-C7-C8-C9 4°; C11-C12-N13-C14 -16°, 0.18
- 4: C1-C2-N4-C5 -175°; C2-N4-C5-C6 104°; N4-C5-C6-C7 119°; C6-C7-C8-C9 -13°; C11-C12-N13-C14 -18°, 0.18
- 5: C1-C2-N4-C5 -175°; C2-N4-C5-C6 94°; N4-C5-C6-C7 120°; C6-C7-C8-C9 3°; C11-C12-N13-C14 17°, 0.20

Cc1ccc([C@H](C#N)CC2CC2)cc1:

- 1: C4-C5-C6-C7 -150°; C5-C6-C9-C10 -175°; C6-C9-C10-C11 80°, 0.00
- 2: C4-C5-C6-C7 46°; C5-C6-C9-C10 -62°; C6-C9-C10-C11 -150°, 0.09
- 3: C4-C5-C6-C7 25°; C5-C6-C9-C10 64°; C6-C9-C10-C11 -87°, 0.15
- 4: C4-C5-C6-C7 27°; C5-C6-C9-C10 60°; C6-C9-C10-C11 155°, 0.23
- 5: C4-C5-C6-C7 -146°; C5-C6-C9-C10 -177°; C6-C9-C10-C11 -157°, 0.42